Isomers, computed (gas phase, 298.15 K):

C12H11NO (±0.6 kcal/mol)

| isomer | ΔH relative to the lowest isomer listed (kcal/mol) |
| --- | --- |
| CC(=O)c1ccc(-c2ccccc2)[nH]1 | 0.0 |
| O=C(Cc1cc[nH]c1)c1ccccc1 | 12.5 |
| COc1cncc(-c2ccccc2)c1 | 19.1 |
| CC#CC[C@H](C#N)Oc1ccccc1 | 61.4 |

C7H9NO2 (±0.2 kcal/mol)

| isomer | ΔH relative to the lowest isomer listed (kcal/mol) |
| --- | --- |
| CC#C/C(CC(=O)O)=N\C | 0.0 |
| CC#C/C(CC(=O)O)=N/C | 6.6 |

C12H19BO4 (±0.7 kcal/mol)

| isomer | ΔH relative to the lowest isomer listed (kcal/mol) |
| --- | --- |
| CCOc1ccc(C(C)(C)C)cc1OB(O)O | 0.0 |
| CC(C)OB(O)[C@H](O)CCOc1ccccc1 | 38.6 |

C7H10O (±0.18 kcal/mol)

| isomer | ΔH relative to the lowest isomer listed (kcal/mol) |
| --- | --- |
| CC#C[C@H]1C[C@H]1CO | 0.0 |
| CC#C[C@H]1C[C@@H]1CO | 1.2 |